Geometry and vibrations of O=C(O)CC(=O)Cc1ccc(Cl)cc1, C10H9ClO3, computed (isolated molecules, Å, at the energy minimum):

23
O=C(O)CC(=O)Cc1ccc(Cl)cc1
C 1.252 1.476 0.947
C -0.334 -2.784 0.201
H 2.007 1.920 1.592
C 0.080 -0.636 -0.846
C -1.686 -2.475 0.273
H 1.736 -0.097 -2.120
O -0.348 2.888 1.920
C 0.140 2.468 0.739
C -2.171 -1.268 -0.209
H 0.023 -3.732 0.576
C -1.282 -0.354 -0.765
C 1.920 0.997 -0.330
Cl -2.783 -3.618 0.971
H 0.826 0.621 1.477
O 3.119 1.093 -0.453
H 0.519 1.171 -1.902
H -1.653 0.592 -1.139
H 1.595 -2.097 -0.419
O -0.283 2.860 -0.317
H -1.048 3.523 1.718
C 1.057 0.364 -1.405
H -3.227 -1.051 -0.151
C 0.540 -1.861 -0.359

Frequencies (harmonic, cm-1): 13, 34, 50, 56, 70, 146, 170, 255, 297, 332, 368, 390, 416, 427, 488, 511, 513, 584, 642, 656, 660, 684, 737, 786, 842, 848, 851, 910, 957, 965, 978, 988, 1037, 1119, 1120, 1151, 1176, 1191, 1199, 1226, 1266, 1305, 1313, 1322, 1343, 1407, 1439, 1444, 1467, 1532, 1620, 1646, 1771, 1812, 3059, 3070, 3128, 3129, 3176, 3186, 3211, 3213, 3766
Zero-point energy: 107.9 kcal/mol
Entropy at 298.15 K (vibrations below 60 cm^-1 counted as 60): 484.9 J/(mol K)
Rotational constants (GHz): 1.051, 0.328, 0.283